## Conformers of N#Cc1ccc(/C=C/[C@@H](C=O)C(F)(F)F)cc1, computed (isolated molecules, atoms numbered as in the SMILES, hydrogens last, ±0.4 kJ/mol)

conformer	shape	energy above the lowest (kJ/mol)
1	C5-C6-C7-C8 19°; C7-C8-C9-C10 131°; C8-C9-C10-O11 -8°; C8-C9-C12-F13 -60°	0.0
2	C5-C6-C7-C8 -7°; C7-C8-C9-C10 131°; C8-C9-C10-O11 -5°; C8-C9-C12-F13 60°	0.3
3	C5-C6-C7-C8 165°; C7-C8-C9-C10 125°; C8-C9-C10-O11 -7°; C8-C9-C12-F13 59°	0.6
4	C5-C6-C7-C8 -15°; C7-C8-C9-C10 110°; C8-C9-C10-O11 -110°; C8-C9-C12-F13 -57°	0.7
5	C5-C6-C7-C8 174°; C7-C8-C9-C10 36°; C8-C9-C10-O11 -98°; C8-C9-C12-F13 -58°	2.8